Heats of reaction (calculated, gas phase, 298.15 K, from a machine-learned potential, ±0.7 kcal/mol)

reaction                                                                                            type                                                 heat of reaction (kcal/mol)  ΔG (kcal/mol)
FC(F)c1cccc(Cc2ccncc2)c1 + chlorine (ClCl) = FC(F)c1cccc(Cc2ccncc2)c1Cl + hydrogen chloride (Cl)    chlorination of the aromatic ring                    -28.5                        -27.4
FC(F)c1cccc(Cc2ccncc2)c1 + chlorine (ClCl) = FC(F)(Cl)c1cccc(Cc2ccncc2)c1 + hydrogen chloride (Cl)  chlorination of a saturated carbon                   -29.6                        -28.4
CS(=O)(=O)CSSCC(=O)O = CSSCS(C)(=O)=O + carbon dioxide (O=C=O)                                      loss of carbon dioxide                               -8.4                         -20.0
CS(=O)(=O)CSSCC(=O)O + hydrogen ([H][H]) = CS(=O)(=O)CS + O=C(O)CS                                  cleavage of the disulfide with hydrogen              -4.6                         -9.9
CC(C)c1cccc(C(=O)CC2CC2)c1 + methanol (CO) = COC(O)(CC1CC1)c1cccc(C(C)C)c1                          addition of methanol to the carbonyl group           -8.7                         4.8
CC(C)c1cccc(C(=O)CC2CC2)c1 + hydrogen ([H][H]) = CC(C)c1cccc(C(O)CC2CC2)c1                          hydrogenation of the C=O bond                        -13.4                        -4.5
CC(=O)CC(=O)C(=O)CCl + methylamine (CN) = CN=C(CCl)C(=O)CC(C)=O + water (O)                         imine formation with methylamine                     -6.1                         -4.4
CC(=O)CC(=O)C(=O)CCl + methane (C) = CC(=O)C(=O)CCl + acetone (CC(C)=O)                             exchange of groups with methane                      1.6                          -1.2
CSC1CCC(C(C)(C)C)C1 + chlorine (ClCl) = CC(C)(C)C1CCC(SCCl)C1 + hydrogen chloride (Cl)              chlorination of a saturated carbon                   -27.5                        -27.2
CSC1CCC(C(C)(C)C)C1 + hydrogen peroxide (OO) = CS(=O)C1CCC(C(C)(C)C)C1 + water (O)                  oxidation of the sulfur atom with hydrogen peroxide  -54.0                        -52.3
O=C=C(CCl)C1CC1 + hydrogen ([H][H]) = CC(C)C(=C=O)CCl                                               opening of the three-membered ring with hydrogen     -37.3                        -29.1
O=C=C(CCl)C1CC1 + water (O) = O=C=C(CO)C1CC1 + hydrogen chloride (Cl)                               exchange of chlorine for hydroxyl                    5.5                          6.0